Reaction enthalpies from bond strengths, computed (isolated molecules, 298.15 K, bond dissociation enthalpies in kcal/mol, from a machine-learned potential, ±0.6 kcal/mol)

C=Cc1cccc2ccc(O)cc12 + OO → C=CO + Oc1ccc2cccc(O)c2c1
Broken: C-C in C=Cc1cccc2ccc(O)cc12 114.9, O-O in OO 50.1
Formed: C-O in C=CO 109.7, C-O in Oc1ccc2cccc(O)c2c1 112.1
ΔH = 165.0 - 221.8 = -56.8 kcal/mol